# Acidities, calculated (gas phase, 298.15 K, ±0.03 eV)

## Nc1ccc2ccc(C(=O)O)nc2c1

ion formed: atom; deprotonation enthalpy (eV)
[NH-]c1ccc2ccc(C(=O)O)nc2c1: N; 14.955
Nc1ccc2ccc(C(=O)[O-])nc2c1: O; 14.971

## Cc1ccc(C(N)CS(C)(=O)=O)cc1

[CH2-]S(=O)(=O)CC(N)c1ccc(C)cc1: C; 15.687
Cc1ccc(C(N)[CH-]S(C)(=O)=O)cc1: C; 15.769
Cc1ccc(C([NH-])CS(C)(=O)=O)cc1: N; 16.114

## OOC1CC(c2ccccc2)CO1

[O-]OC1CC(c2ccccc2)CO1: O; 15.665